Bond dissociation enthalpies (calculated, isolated molecules, 298.15 K, some bonds left out, machine-learned potential, ±2 kJ/mol)

**CC(C)C1CC(=O)N(CO)C1**

| bond | radicals formed | bond dissociation enthalpy (kJ/mol) |
| --- | --- | --- |
| C-C | [CH3] + C[CH]C1CC(=O)N(CO)C1 | 372 |
| C-C | C[CH]C + O=C1C[CH]CN1CO | 363 |
| C-N | CC(C)C1C[N]C(=O)C1 + [CH2]O | 403 |
| C-O | [CH2]N1CC(C(C)C)CC1=O + [OH] | 382 |
| C-H | [CH2]C(C)C1CC(=O)N(CO)C1 + [H] | 427 |
| C-H | C[C](C)C1CC(=O)N(CO)C1 + [H] | 409 |
| C-H | CC(C)[C]1CC(=O)N(CO)C1 + [H] | 407 |
| C-H | CC(C)C1[CH]C(=O)N(CO)C1 + [H] | 401 |
| C-H | CC(C)C1CC(=O)N([CH]O)C1 + [H] | 381 |
| O-H | CC(C)C1CC(=O)N(C[O])C1 + [H] | 447 |
| C-H | CC(C)C1[CH]N(CO)C(=O)C1 + [H] | 392 |

**O=C(O)C1C(=O)NC(=O)C1c1ccco1**

| bond | radicals formed | bond dissociation enthalpy (kJ/mol) |
| --- | --- | --- |
| C-O | O=[C]C1C(=O)NC(=O)C1c1ccco1 + [OH] | 465 |
| C-C | O=[C]O + O=C1[CH]C(c2ccco2)C(=O)N1 | 361 |
| C-C | O=C1[CH]C(C(=O)O)C(=O)N1 + [c]1ccco1 | 448 |
| O-H | [O]C(=O)C1C(=O)NC(=O)C1c1ccco1 + [H] | 469 |
| C-H | O=C(O)[C]1C(=O)NC(=O)C1c1ccco1 + [H] | 383 |
| C-H | O=C1NC(=O)C(C(=O)O)[C]1c1ccco1 + [H] | 331 |
| C-H | O=C(O)C1C(=O)NC(=O)C1c1[c]cco1 + [H] | 505 |
| C-H | O=C(O)C1C(=O)NC(=O)C1c1c[c]co1 + [H] | 503 |
| C-H | O=C(O)C1C(=O)NC(=O)C1c1cc[c]o1 + [H] | 503 |